# Bonds broken and formed, computed (gas phase, 298.15 K, bond dissociation enthalpies in kcal/mol, ±0.5 kcal/mol)

CC=CC(=O)CS + CCl (chloromethane) → CC=CC(=O)CSC + Cl (hydrogen chloride); broken S-H in CC=CC(=O)CS 87.5, C-Cl in CCl (chloromethane) 83.6; formed S-C in CC=CC(=O)CSC 75.2, H-Cl in Cl (hydrogen chloride) 103.0; ΔH 171.1 - 178.2 = -7.1 kcal/mol

CCC(=O)C=CCC(F)(F)F + Br (hydrogen bromide) → CCC(=O)Br + C=CCC(F)(F)F; broken C-C in CCC(=O)C=CCC(F)(F)F 96.0, Br-H in Br (hydrogen bromide) 87.2; formed C-Br in CCC(=O)Br 69.9, C-H in C=CCC(F)(F)F 111.6; ΔH 183.2 - 181.5 = 1.7 kcal/mol

CCC(=O)C=CCC1CC1 + N (ammonia) → CCC(=O)C=CN + CC1CC1 (methylcyclopropane); broken C-C in CCC(=O)C=CCC1CC1 98.4, N-H in N (ammonia) 107.2; formed C-N in CCC(=O)C=CN 111.1, C-H in CC1CC1 (methylcyclopropane) 98.5; ΔH 205.6 - 209.6 = -4.0 kcal/mol

CCC(=O)C=CCCl + N (ammonia) → CCC(=O)C=CCN + Cl (hydrogen chloride); broken C-Cl in CCC(=O)C=CCCl 66.2, N-H in N (ammonia) 107.2; formed C-N in CCC(=O)C=CCN 68.3, Cl-H in Cl (hydrogen chloride) 103.0; ΔH 173.4 - 171.3 = 2.1 kcal/mol